Electron affinities of radicals, calculated (isolated molecules, 298.15 K, machine-learned potential, ±2 kJ/mol):

radical: anion, electron affinity (kJ/mol)
CCOC1CCC1C[NH]: CCOC1CCC1C[NH-], 97.1
CC(C)(C)C1C[C](N)C(=O)O1: CC(C)(C)C1C[C-](N)C(=O)O1, 112.5
CC(C)(C)C1CC([NH])C(=O)O1: CC(C)(C)C1CC([NH-])C(=O)O1, 145.9
CC(C)(C)NC([NH])=S: CC(C)(C)NC([NH-])=S, 266.2
CS(=O)(=O)[CH]OC(=O)C(O)[N+](=O)[O-]: CS(=O)(=O)[CH-]OC(=O)C(O)[N+](=O)[O-], 272.4
CC(C)(C)[N]C(N)=S: CC(C)(C)[N-]C(N)=S, 274.5
[CH2]S(=O)(=O)COC(=O)C(O)[N+](=O)[O-]: [CH2-]S(=O)(=O)COC(=O)C(O)[N+](=O)[O-], 283.5